## Isomers (calculated, gas phase, 298.15 K)

### C7H8FNO2 (±0.9 kJ/mol)

isomer,enthalpy above the lowest of these (kJ/mol)
O/N=C(\CF)Cc1ccco1,2
O/N=C(/CF)Cc1ccco1,0

### C5H7BN2O3 (±2 kJ/mol)

isomer,enthalpy above the lowest of these (kJ/mol)
COc1ccnnc1B(O)O,279
COc1cncc(B(O)O)n1,211
COc1cnnc(B(O)O)c1,273
OB(O)ONc1ccccn1,192
Cc1ccnc(OB(O)O)n1,0

### C15H25NO2S (±1.2 kJ/mol)

isomer,enthalpy above the lowest of these (kJ/mol)
CC[C@H]1CCC[C@H]2SC[C@H]3CNC[C@@H]3[C@]12C(=O)OC,19
CC[C@H]1CCC[C@H]2SC[C@@H]3CNC[C@H]3[C@]12C(=O)OC,0
CC[C@H]1CCC[C@H]2SC[C@H]3CNC[C@H]3[C@@]12C(=O)OC,26
CC[C@H]1CCC[C@H]2SC[C@@H]3CNC[C@@H]3[C@@]12C(=O)OC,7

### C15H15N5O2S (±1.4 kJ/mol)

isomer,enthalpy above the lowest of these (kJ/mol)
CC(=O)c1nc(/C=C/c2ccc(NN)c3c2CN3C(C)=O)ns1,0
CC(=O)c1nc(/C=C\c2ccc(NN)c3c2CN3C(C)=O)ns1,16

### C4H8FNO2S (±0.8 kJ/mol)

isomer,enthalpy above the lowest of these (kJ/mol)
C/N=C(/CF)S(C)(=O)=O,8
C/N=C(\CF)S(C)(=O)=O,0

### C12H27NO2SSi (±1.1 kJ/mol)

isomer,enthalpy above the lowest of these (kJ/mol)
CO[C@H]1CS[C@H]([Si](C)(C)C)[C@H](O)C[C@H]1N(C)C,0
CO[C@H]1CS[C@H]([Si](C)(C)C)[C@@H](O)C[C@@H]1N(C)C,16
CO[C@H]1CS[C@H]([Si](C)(C)C)[C@@H](O)C[C@H]1N(C)C,12
CO[C@H]1CS[C@@H]([Si](C)(C)C)[C@H](O)C[C@H]1N(C)C,6

### C9H9NO2 (±0.9 kJ/mol)

isomer,enthalpy above the lowest of these (kJ/mol)
O=C(O)/C=N\Cc1ccccc1,22
O=C(O)/C=N/Cc1ccccc1,0

### C14H20BrN3O3 (±1.3 kJ/mol)

isomer,enthalpy above the lowest of these (kJ/mol)
CO[C@H]1[C@H]([C@H](C)CBr)[C@@H]2[C@@H](C=O)Cc3onnc3[C@@H]2N1C,19
CO[C@H]1[C@H]([C@H](C)CBr)[C@@H]2[C@H](c3nnoc3C[C@H]2C=O)N1C,24
CO[C@H]1[C@H]([C@@H](C)CBr)[C@H]2[C@H](c3nnoc3C[C@H]2C=O)N1C,2
CO[C@H]1[C@H]([C@H](C)CBr)[C@H]2[C@H](C=O)Cc3onnc3[C@H]2N1C,0